# Bond lengths and angles (computed, isolated molecules, atoms numbered as in the SMILES, hydrogens last)

## CP(C)c1nnnc(F)c1Nc1cncnc1NO

{"bond": "C1-P2", "length_angstrom": 1.831}
{"bond": "P2-C3", "length_angstrom": 1.830}
{"bond": "P2-C4", "length_angstrom": 1.847}
{"bond": "C4:N5", "length_angstrom": 1.343}
{"bond": "N5:N6", "length_angstrom": 1.310}
{"bond": "N6:N7", "length_angstrom": 1.335}
{"bond": "N7:C8", "length_angstrom": 1.302}
{"bond": "C8-F9", "length_angstrom": 1.325}
{"bond": "C8:C10", "length_angstrom": 1.398}
{"bond": "C10-N11", "length_angstrom": 1.379}
{"bond": "N11-C12", "length_angstrom": 1.410}
{"bond": "C12:C13", "length_angstrom": 1.376}
{"bond": "C13:N14", "length_angstrom": 1.346}
{"bond": "N14:C15", "length_angstrom": 1.320}
{"bond": "C15:N16", "length_angstrom": 1.341}
{"bond": "N16:C17", "length_angstrom": 1.324}
{"bond": "C17-N18", "length_angstrom": 1.375}
{"bond": "N18-O19", "length_angstrom": 1.406}
{"bond": "C10:C4", "length_angstrom": 1.395}
{"bond": "C17:C12", "length_angstrom": 1.407}

{"angle": "C1-P2-C3", "value_degrees": 100.3}
{"angle": "C1-P2-C4", "value_degrees": 98.5}
{"angle": "C3-P2-C4", "value_degrees": 98.5}
{"angle": "P2-C4-N5", "value_degrees": 117.9}
{"angle": "P2-C4-C10", "value_degrees": 120.8}
{"angle": "N5-C4-C10", "value_degrees": 121.3}
{"angle": "C4-N5-N6", "value_degrees": 121.7}
{"angle": "N5-N6-N7", "value_degrees": 120.0}
{"angle": "N6-N7-C8", "value_degrees": 119.8}
{"angle": "N7-C8-F9", "value_degrees": 116.1}
{"angle": "N7-C8-C10", "value_degrees": 124.5}
{"angle": "F9-C8-C10", "value_degrees": 119.4}
{"angle": "C8-C10-N11", "value_degrees": 124.2}
{"angle": "C8-C10-C4", "value_degrees": 112.7}

## NC(=O)[C@H]1C[C@H](C=O)CC[C@@H]1F

{"bond": "N1-C2", "length_angstrom": 1.356}
{"bond": "C2=O3", "length_angstrom": 1.217}
{"bond": "C2-C4", "length_angstrom": 1.520}
{"bond": "C4-C5", "length_angstrom": 1.533}
{"bond": "C5-C6", "length_angstrom": 1.523}
{"bond": "C6-C7", "length_angstrom": 1.509}
{"bond": "C7=O8", "length_angstrom": 1.207}
{"bond": "C6-C9", "length_angstrom": 1.533}
{"bond": "C9-C10", "length_angstrom": 1.526}
{"bond": "C10-C11", "length_angstrom": 1.511}
{"bond": "C11-F12", "length_angstrom": 1.395}
{"bond": "C11-C4", "length_angstrom": 1.517}

{"angle": "N1-C2-O3", "value_degrees": 122.8}
{"angle": "N1-C2-C4", "value_degrees": 115.7}
{"angle": "O3-C2-C4", "value_degrees": 121.4}
{"angle": "C2-C4-C5", "value_degrees": 109.1}
{"angle": "C2-C4-C11", "value_degrees": 109.0}
{"angle": "C5-C4-C11", "value_degrees": 110.2}
{"angle": "C4-C5-C6", "value_degrees": 112.3}
{"angle": "C5-C6-C7", "value_degrees": 113.0}
{"angle": "C5-C6-C9", "value_degrees": 111.6}
{"angle": "C7-C6-C9", "value_degrees": 109.6}
{"angle": "C6-C7-O8", "value_degrees": 125.2}
{"angle": "C6-C9-C10", "value_degrees": 111.0}
{"angle": "C9-C10-C11", "value_degrees": 110.2}
{"angle": "C10-C11-F12", "value_degrees": 108.8}

## CSCNC(=O)OCF

{"bond": "C1-S2", "length_angstrom": 1.801}
{"bond": "S2-C3", "length_angstrom": 1.807}
{"bond": "C3-N4", "length_angstrom": 1.439}
{"bond": "N4-C5", "length_angstrom": 1.350}
{"bond": "C5=O6", "length_angstrom": 1.205}
{"bond": "C5-O7", "length_angstrom": 1.371}
{"bond": "O7-C8", "length_angstrom": 1.394}
{"bond": "C8-F9", "length_angstrom": 1.367}

{"angle": "C1-S2-C3", "value_degrees": 98.9}
{"angle": "S2-C3-N4", "value_degrees": 114.3}
{"angle": "C3-N4-C5", "value_degrees": 121.3}
{"angle": "N4-C5-O6", "value_degrees": 126.6}
{"angle": "N4-C5-O7", "value_degrees": 109.1}
{"angle": "O6-C5-O7", "value_degrees": 124.3}
{"angle": "C5-O7-C8", "value_degrees": 115.0}
{"angle": "O7-C8-F9", "value_degrees": 109.3}

## CC(=O)CSSCC(C)C

{"bond": "C1-C2", "length_angstrom": 1.504}
{"bond": "C2=O3", "length_angstrom": 1.210}
{"bond": "C2-C4", "length_angstrom": 1.517}
{"bond": "C4-S5", "length_angstrom": 1.816}
{"bond": "S5-S6", "length_angstrom": 2.033}
{"bond": "S6-C7", "length_angstrom": 1.816}
{"bond": "C7-C8", "length_angstrom": 1.523}
{"bond": "C8-C9", "length_angstrom": 1.522}
{"bond": "C8-C10", "length_angstrom": 1.526}

{"angle": "C1-C2-O3", "value_degrees": 122.3}
{"angle": "C1-C2-C4", "value_degrees": 118.0}
{"angle": "O3-C2-C4", "value_degrees": 119.7}
{"angle": "C2-C4-S5", "value_degrees": 113.5}
{"angle": "C4-S5-S6", "value_degrees": 103.2}
{"angle": "S5-S6-C7", "value_degrees": 103.6}
{"angle": "S6-C7-C8", "value_degrees": 116.4}
{"angle": "C7-C8-C9", "value_degrees": 112.3}
{"angle": "C7-C8-C10", "value_degrees": 108.8}
{"angle": "C9-C8-C10", "value_degrees": 110.8}

## O=CC[C@H](CO)CCl

{"bond": "O1=C2", "length_angstrom": 1.209}
{"bond": "C2-C3", "length_angstrom": 1.500}
{"bond": "C3-C4", "length_angstrom": 1.520}
{"bond": "C4-C5", "length_angstrom": 1.518}
{"bond": "C5-O6", "length_angstrom": 1.421}
{"bond": "C4-C7", "length_angstrom": 1.518}
{"bond": "C7-Cl8", "length_angstrom": 1.796}

{"angle": "O1-C2-C3", "value_degrees": 124.7}
{"angle": "C2-C3-C4", "value_degrees": 114.4}
{"angle": "C3-C4-C5", "value_degrees": 111.0}
{"angle": "C3-C4-C7", "value_degrees": 113.1}
{"angle": "C5-C4-C7", "value_degrees": 111.3}
{"angle": "C4-C5-O6", "value_degrees": 107.5}
{"angle": "C4-C7-Cl8", "value_degrees": 112.5}

## C[C@H](O)[C@H](O)S

{"bond": "C1-C2", "length_angstrom": 1.508}
{"bond": "C2-O3", "length_angstrom": 1.416}
{"bond": "C2-C4", "length_angstrom": 1.525}
{"bond": "C4-O5", "length_angstrom": 1.417}
{"bond": "C4-S6", "length_angstrom": 1.809}

{"angle": "C1-C2-O3", "value_degrees": 108.2}
{"angle": "C1-C2-C4", "value_degrees": 113.9}
{"angle": "O3-C2-C4", "value_degrees": 110.0}
{"angle": "C2-C4-O5", "value_degrees": 105.2}
{"angle": "C2-C4-S6", "value_degrees": 114.2}
{"angle": "O5-C4-S6", "value_degrees": 112.2}